A relaxed molecule, calculated positions (pm). Atoms in the order of the SMILES, hydrogens last

C1: at (88.6, 134.9, -106.4)
N2: at (-43.5, 84.5, -74.2)
C3: at (-79.7, 83.8, 66.9)
C4: at (-14.9, -27.9, 142.8)
C5: at (82.8, -17.7, 238.2)
C6: at (124.2, -143.8, 289.0)
C7: at (57.0, -247.2, 230.4)
S8: at (-56.7, -192.4, 114.5)
C9: at (-123.7, 15.6, -158.7)
O10: at (-220.6, -48.7, -120.5)
C11: at (-91.4, 16.9, -307.1)
F12: at (-54.0, 142.2, -352.8)
H13: at (91.0, 243.7, -100.0)
H14: at (160.4, 93.3, -35.8)
H15: at (117.9, 106.0, -206.7)
H16: at (-47.6, 178.6, 110.3)
H17: at (-188.1, 77.1, 72.8)
H18: at (122.8, 77.2, 270.8)
H19: at (199.7, -157.0, 364.8)
H20: at (68.0, -352.6, 249.4)
H21: at (-181.6, -13.5, -359.1)
H22: at (-10.6, -53.0, -328.9)

Bonds of each atom but hydrogen, with their lengths:
C1: N2 145.0, H13 109.0, H14 109.0, H15 108.4
N2: C1 145.0, C3 145.7, C9 135.3
C3: N2 145.7, C4 149.8, H16 109.1, H17 108.8
C4: C3 149.8, C5 136.9, S8 172.1
C5: C4 136.9, C6 142.1, H18 108.0
C6: C5 142.1, C7 136.5, H19 107.8
C7: C6 136.5, S8 171.4, H20 107.7
S8: C4 172.1, C7 171.4
C9: N2 135.3, O10 122.4, C11 151.9
O10: C9 122.4
C11: C9 151.9, F12 138.5, H21 108.5, H22 109.0
F12: C11 138.5

Double bond: C9=O10
Aromatic bonds: C4:C5, C4:S8, C5:C6, C6:C7, C7:S8

SMILES: CN(Cc1cccs1)C(=O)CF